Dissociation curves (calculated, isolated molecules, molecules kept rigid in the shapes that they have in contact, zero with the same shapes far apart, ±0.1 kcal/mol)

C[C@@](N)(F)C#N and tetrahydrofuran (C1CCOC1), H···O

distance (Å)	energy (kcal/mol)
1.55	-3.7
1.75	-8.6
1.95	-9.7
2.15	-9.1
2.35	-8.0
2.65	-6.1
2.95	-4.5
3.45	-2.7
3.95	-1.7
4.95	-0.7
5.95	-0.3
7.95	-0.1

C=CCBC and hydrogen chloride (Cl), B···Cl

distance (Å)	energy (kcal/mol)
2.59	-3.5
2.79	-5.3
2.99	-5.7
3.19	-5.5
3.39	-4.9
3.69	-3.9
3.99	-3.0
4.49	-1.8
4.99	-1.1
5.99	-0.4
6.99	-0.2
8.99	0.0

N#C/C=C/CBr and methanol (CO), Br···C

distance (Å)	energy (kcal/mol)
3.57	-3.8
3.77	-5.5
3.97	-5.9
4.17	-5.7
4.37	-5.2
4.67	-4.3
4.97	-3.4
5.47	-2.3
5.97	-1.5
6.97	-0.7
7.97	-0.4
9.97	-0.1

CCC(C)=N and chlorobenzene (Clc1ccccc1), C···Cl

distance (Å)	energy (kcal/mol)
3.22	-2.6
3.42	-4.6
3.62	-5.1
3.82	-4.8
4.02	-4.3
4.32	-3.3
4.62	-2.5
5.12	-1.5
5.62	-0.9
6.62	-0.3
7.62	-0.2
9.62	0.0